Distorted molecules: computed positions (Å) and forces (eV/Å, ±0.009); atoms in the order of the SMILES, hydrogens last

**OCCCO/C=C\c1ccccc1**

Energy above the relaxed shape: 5.481 eV

27
positions, forces
O 1.042 -0.522 -2.319 1.647 1.496 2.784
C 0.479 -1.565 -2.882 -4.825 2.138 -8.448
C -1.079 -1.467 -2.887 3.851 5.162 7.364
C -1.603 -1.748 -1.431 -1.851 -0.779 -1.255
O -1.024 -0.835 -0.566 0.265 -0.513 3.736
C -1.370 -1.106 0.891 -2.950 -3.836 -8.015
C -0.896 -0.356 1.743 2.779 2.706 6.649
C 0.154 0.683 1.731 -3.764 -2.621 2.092
C 0.389 1.406 0.627 2.375 0.826 3.239
C 1.288 2.350 0.878 1.101 4.647 -8.744
C 1.796 2.798 2.005 5.084 3.761 1.097
C 1.590 2.177 3.131 -2.971 -4.498 4.673
C 0.573 1.018 2.974 4.520 4.337 0.883
H 0.715 -0.546 -1.391 0.416 0.424 -0.682
H 0.654 -1.579 -4.139 0.214 0.516 3.036
H 0.633 -2.518 -2.740 2.135 -4.920 2.240
H -1.409 -0.451 -3.131 0.512 0.290 0.282
H -1.621 -1.954 -3.464 -4.062 -5.461 -5.556
H -2.714 -1.518 -1.375 0.893 -0.810 -0.348
H -1.430 -2.837 -1.118 -0.070 1.343 -0.385
H -2.129 -1.912 1.095 0.971 0.908 -0.705
H -1.216 -0.686 2.759 0.283 0.569 -0.671
H 0.009 1.149 -0.229 -1.857 -0.931 -4.668
H 1.635 3.051 -0.129 -0.975 -2.060 2.744
H 2.656 3.560 2.017 -1.687 -0.818 -0.420
H 2.091 2.437 4.162 -1.257 -0.597 -2.261
H 0.334 0.546 3.859 -0.776 -1.277 1.340

Bond to hydrogen, length, relaxed length, force on H away from its neighbour:
O1–H14 0.984 0.961 -0.792
C2–H15 1.269 1.088 -2.983
C2–H16 0.976 1.096 5.468
C3–H17 1.096 1.090 0.052
C3–H18 0.929 1.092 8.679
C4–H19 1.136 1.092 -1.055
C4–H20 1.146 1.093 -1.392
C6–H21 1.126 1.084 -1.433
C7–H22 1.115 1.082 -0.861
C9–H23 0.971 1.078 5.087
C10–H24 1.275 1.081 -3.565
C11–H25 1.149 1.081 -1.809
C12–H26 1.175 1.081 -2.651
C13–H27 1.031 1.082 1.915

**C=C[C@H](S/C=C\S(C)(=O)=O)C(C)C**

Energy above the relaxed shape: 5.108 eV

29
positions, forces
C 2.378 -0.231 -2.176 -2.547 0.285 1.213
C 0.919 -0.250 -2.002 6.660 -0.458 -0.221
C 0.294 0.549 -0.914 -9.191 -6.014 -7.139
S -0.659 -0.598 0.056 1.934 -1.198 2.727
C 0.803 -1.323 0.881 -0.772 -3.208 2.382
C 0.983 -2.274 2.033 -8.585 7.067 -7.946
S -0.394 -2.552 2.909 -0.612 -1.175 5.780
C -0.739 -1.103 3.911 2.921 -0.394 1.213
O -1.576 -2.693 2.167 -1.379 -0.428 -2.311
O -0.058 -3.581 3.902 -0.085 1.000 -1.483
C -0.892 1.366 -1.669 0.818 -4.215 -1.035
C -1.695 2.086 -0.693 -1.120 3.382 -2.798
C -0.336 2.114 -2.792 0.793 4.484 -1.794
H 2.895 -0.943 -2.984 -1.063 1.947 2.132
H 2.978 0.486 -1.371 -1.223 -2.011 -2.601
H 0.452 -1.037 -2.545 -0.964 -0.098 -0.397
H 0.968 1.075 -0.621 7.331 6.472 4.832
H 1.644 -1.184 0.224 0.536 0.232 0.203
H 1.849 -2.501 2.240 8.453 -2.665 2.433
H -1.589 -1.299 4.507 -0.798 -0.949 0.701
H -1.018 -0.227 3.395 0.352 0.979 -1.068
H 0.179 -0.989 4.601 -1.513 0.200 -1.109
H -1.456 0.530 -2.193 0.134 0.659 0.895
H -2.499 2.725 -1.236 1.193 -1.042 0.952
H -0.963 2.767 -0.325 -0.019 0.844 1.325
H -2.155 1.463 -0.021 -0.899 -1.080 1.875
H 0.390 2.919 -2.478 -0.540 -0.541 0.332
H 0.288 1.639 -3.552 -0.657 -0.704 0.219
H -1.116 2.779 -3.326 0.842 -1.374 0.685

Bond to hydrogen, length, relaxed length, force on H away from its neighbour:
C1–H14 1.195 1.081 -3.062
C1–H15 1.234 1.083 -3.461
C2–H16 1.064 1.086 0.698
C3–H17 0.904 1.093 10.800
C5–H18 1.076 1.085 0.325
C6–H19 0.919 1.079 9.173
C8–H20 1.056 1.088 1.214
C8–H21 1.054 1.087 1.243
C8–H22 1.154 1.086 -1.847
C11–H23 1.136 1.096 -0.964
C12–H24 1.162 1.090 -1.844
C12–H25 1.065 1.092 0.984
C12–H26 1.025 1.087 2.288
C13–H27 1.129 1.093 -0.641
C13–H28 1.092 1.088 -0.222
C13–H29 1.156 1.089 -1.675